# Conformers, calculated (gas phase, atoms numbered as in the SMILES, hydrogens last, from a machine-learned potential, ±0.004 eV)

## CO[P@](=O)(O)OC[Si](C)(C)C

| conformer | shape | relative energy (eV) |
| --- | --- | --- |
| 1 | C1-O2-P3-O4 -50°; O2-P3-O5-H15 106°; O2-P3-O6-C7 -172°; P3-O6-C7-Si8 171°; O6-C7-Si8-C9 -179° | 0.000 |
| 2 | C1-O2-P3-O4 43°; O2-P3-O5-H15 145°; O2-P3-O6-C7 -75°; P3-O6-C7-Si8 -178°; O6-C7-Si8-C9 -61° | 0.000 |
| 3 | C1-O2-P3-O4 179°; O2-P3-O5-H15 109°; O2-P3-O6-C7 -179°; P3-O6-C7-Si8 172°; O6-C7-Si8-C9 60° | 0.023 |
| 4 | C1-O2-P3-O4 52°; O2-P3-O5-H15 147°; O2-P3-O6-C7 54°; P3-O6-C7-Si8 -128°; O6-C7-Si8-C9 -58° | 0.042 |
| 5 | C1-O2-P3-O4 -51°; O2-P3-O5-H15 95°; O2-P3-O6-C7 -157°; P3-O6-C7-Si8 -88°; O6-C7-Si8-C9 -40° | 0.044 |

## CO[P@](=O)(O)OCc1ccc(F)cc1

| conformer | shape | relative energy (eV) |
| --- | --- | --- |
| 1 | C1-O2-P3-O4 57°; O2-P3-O5-H18 156°; O2-P3-O6-C7 -158°; P3-O6-C7-C8 -68°; O6-C7-C8-C9 -77° | 0.000 |
| 2 | C1-O2-P3-O4 -173°; O2-P3-O5-H18 164°; O2-P3-O6-C7 -91°; P3-O6-C7-C8 76°; O6-C7-C8-C9 -91° | 0.008 |
| 3 | C1-O2-P3-O4 48°; O2-P3-O5-H18 155°; O2-P3-O6-C7 -87°; P3-O6-C7-C8 -105°; O6-C7-C8-C9 82° | 0.009 |
| 4 | C1-O2-P3-O4 180°; O2-P3-O5-H18 168°; O2-P3-O6-C7 -159°; P3-O6-C7-C8 -67°; O6-C7-C8-C9 -80° | 0.024 |
| 5 | C1-O2-P3-O4 -49°; O2-P3-O5-H18 104°; O2-P3-O6-C7 -173°; P3-O6-C7-C8 177°; O6-C7-C8-C9 -119° | 0.037 |

## CO[P@](=O)(O)OCc1ccco1

| conformer | shape | relative energy (eV) |
| --- | --- | --- |
| 1 | C1-O2-P3-O4 -61°; O2-P3-O5-H16 119°; O2-P3-O6-C7 -126°; P3-O6-C7-C8 79°; O6-C7-C8-C9 -99° | 0.000 |
| 2 | C1-O2-P3-O4 -174°; O2-P3-O5-H16 166°; O2-P3-O6-C7 -90°; P3-O6-C7-C8 73°; O6-C7-C8-C9 -104° | 0.014 |
| 3 | C1-O2-P3-O4 -42°; O2-P3-O5-H16 -168°; O2-P3-O6-C7 -162°; P3-O6-C7-C8 -91°; O6-C7-C8-C9 -118° | 0.019 |
| 4 | C1-O2-P3-O4 45°; O2-P3-O5-H16 154°; O2-P3-O6-C7 -85°; P3-O6-C7-C8 -97°; O6-C7-C8-C9 86° | 0.042 |
| 5 | C1-O2-P3-O4 -179°; O2-P3-O5-H16 152°; O2-P3-O6-C7 -78°; P3-O6-C7-C8 170°; O6-C7-C8-C9 108° | 0.072 |